Geometry and vibrations, calculated (isolated molecules, Å, at the energy minimum)

C#CC[C@H](C=O)/C=C\P(C)C, C9H13OP

Harmonic vibrations (cm^-1): 29, 38, 66, 73, 117, 122, 163, 198, 212, 215, 246, 282, 287, 332, 340, 448, 492, 568, 639, 651, 675, 691, 723, 727, 747, 833, 852, 892, 896, 930, 971, 979, 1004, 1029, 1072, 1124, 1190, 1256, 1286, 1310, 1314, 1328, 1376, 1386, 1413, 1466, 1467, 1476, 1476, 1482, 1656, 1774, 2177, 2936, 3025, 3027, 3041, 3060, 3101, 3103, 3114, 3114, 3129, 3130, 3134, 3463
Zero-point energy: 121.3 kcal/mol
Entropy at 298.15 K (vibrations below 60 cm^-1 counted as 60): 492.5 J/(mol K)
Rotational constants (GHz): 1.255, 0.605, 0.443

24
C#CC[C@H](C=O)/C=C\P(C)C C9H13OP
C 1.84 -2.48 -1.02
C 2.24 -1.48 -0.48
C 2.70 -0.26 0.17
C 1.57 0.77 0.31
C 2.10 2.08 0.84
O 3.24 2.26 1.22
C 0.48 0.29 1.22
C -0.80 0.11 0.88
P -1.49 0.38 -0.78
C -3.12 1.08 -0.29
C -2.01 -1.35 -1.14
H 1.51 -3.37 -1.50
H 3.52 0.18 -0.39
H 3.10 -0.49 1.16
H 1.14 0.98 -0.67
H 1.36 2.90 0.88
H 0.79 0.06 2.23
H -1.48 -0.27 1.64
H -2.98 2.09 0.08
H -3.76 1.13 -1.17
H -3.60 0.48 0.47
H -2.60 -1.77 -0.32
H -2.61 -1.36 -2.05
H -1.13 -1.96 -1.30

C#CC[C@H](C=O)/C=C/c1ccc(C)cc1, C14H14O

Harmonic vibrations (cm^-1): 13, 26, 32, 54, 57, 86, 114, 134, 182, 217, 269, 283, 318, 336, 355, 394, 413, 456, 508, 526, 560, 646, 651, 651, 682, 720, 772, 812, 845, 850, 861, 882, 894, 961, 980, 983, 991, 1008, 1026, 1039, 1064, 1092, 1132, 1144, 1196, 1204, 1239, 1244, 1266, 1301, 1318, 1330, 1343, 1365, 1376, 1412, 1418, 1443, 1477, 1494, 1502, 1554, 1616, 1663, 1700, 1776, 2178, 2936, 3036, 3040, 3060, 3102, 3105, 3129, 3137, 3148, 3168, 3170, 3185, 3194, 3464
Zero-point energy: 147.7 kcal/mol
Entropy at 298.15 K (vibrations below 60 cm^-1 counted as 60): 529.9 J/(mol K)
Rotational constants (GHz): 1.175, 0.243, 0.222

29
C#CC[C@H](C=O)/C=C/c1ccc(C)cc1 C14H14O
C -4.30 -0.17 1.17
C -3.91 -0.99 0.38
C -3.43 -1.95 -0.61
C -2.33 -1.35 -1.49
C -1.93 -2.33 -2.58
O -2.32 -3.47 -2.64
C -1.10 -0.98 -0.72
C -0.48 0.20 -0.83
C 0.73 0.62 -0.11
C 1.37 1.80 -0.50
C 2.53 2.23 0.15
C 3.07 1.50 1.20
C 4.32 1.95 1.90
C 2.42 0.33 1.60
C 1.27 -0.10 0.96
H -4.64 0.55 1.88
H -3.03 -2.83 -0.10
H -4.25 -2.29 -1.23
H -2.70 -0.46 -2.00
H -1.20 -1.93 -3.31
H -0.71 -1.75 -0.07
H -0.90 0.94 -1.50
H 0.96 2.38 -1.31
H 3.01 3.14 -0.17
H 4.61 2.95 1.58
H 4.19 1.95 2.98
H 5.16 1.28 1.67
H 2.82 -0.24 2.42
H 0.78 -1.00 1.30

C#CC/C=C/[C@H](C=O)[N+](=O)[O-], C7H7NO3

Harmonic vibrations (cm^-1): 35, 44, 52, 81, 103, 188, 197, 224, 316, 325, 344, 354, 473, 513, 655, 660, 668, 724, 736, 800, 885, 930, 965, 1003, 1008, 1044, 1090, 1138, 1234, 1242, 1268, 1322, 1342, 1374, 1382, 1404, 1469, 1615, 1719, 1786, 2183, 2991, 3038, 3071, 3150, 3163, 3185, 3462
Zero-point energy: 81.4 kcal/mol
Entropy at 298.15 K (vibrations below 60 cm^-1 counted as 60): 451.5 J/(mol K)
Rotational constants (GHz): 1.534, 0.618, 0.543

18
C#CC/C=C/[C@H](C=O)[N+](=O)[O-] C7H7NO3
C -3.25 -1.06 0.43
C -2.72 -0.09 -0.04
C -2.06 1.09 -0.59
C -0.56 1.06 -0.48
C 0.14 0.06 0.04
C 1.64 0.09 0.07
C 2.20 -0.99 -0.86
O 2.61 -0.73 -1.95
N 2.11 -0.20 1.46
O 2.75 0.67 2.03
O 1.83 -1.30 1.92
H -3.73 -1.92 0.84
H -2.44 1.98 -0.10
H -2.33 1.19 -1.65
H -0.05 1.93 -0.87
H -0.34 -0.83 0.43
H 2.05 1.05 -0.21
H 2.17 -2.02 -0.46

C#CC/C=C\[C@H](C=O)[N+](=O)[O-], C7H7NO3

Harmonic vibrations (cm^-1): 20, 34, 49, 76, 133, 155, 211, 243, 258, 318, 409, 429, 514, 535, 577, 652, 663, 721, 730, 776, 926, 936, 947, 989, 1001, 1036, 1079, 1116, 1229, 1256, 1271, 1294, 1330, 1382, 1399, 1427, 1474, 1618, 1706, 1784, 2180, 2990, 3046, 3103, 3152, 3175, 3201, 3464
Zero-point energy: 81.5 kcal/mol
Entropy at 298.15 K (vibrations below 60 cm^-1 counted as 60): 449.5 J/(mol K)
Rotational constants (GHz): 1.791, 0.592, 0.519

18
C#CC/C=C\[C@H](C=O)[N+](=O)[O-] C7H7NO3
C -0.74 3.06 -2.40
C -0.72 2.40 -1.39
C -0.66 1.60 -0.17
C 0.72 1.05 0.07
C 1.04 -0.22 0.28
C 0.04 -1.34 0.33
C -0.52 -1.47 1.74
O -1.53 -0.90 2.06
N 0.71 -2.63 -0.03
O 0.25 -3.27 -0.96
O 1.66 -2.96 0.67
H -0.78 3.63 -3.29
H -0.94 2.23 0.68
H -1.41 0.81 -0.21
H 1.52 1.78 0.06
H 2.06 -0.50 0.49
H -0.78 -1.21 -0.37
H 0.08 -2.07 2.44